Computed positions (Å), a relaxed molecule. Atoms in no particular order

25
C9H12O4
H -2.640 0.641 0.641
O -2.178 1.355 -1.225
C 1.710 -0.635 -1.111
H -1.046 -2.724 0.340
C -0.684 1.465 0.631
C -1.105 -1.708 0.719
O -1.561 -1.137 -1.555
H -1.849 -1.645 1.513
H 3.121 -1.624 1.695
O -1.183 2.761 0.894
C 0.607 1.551 -0.189
H -2.123 0.702 -1.938
H -0.142 -1.426 1.146
H 1.194 2.366 0.233
C -1.464 -0.777 -0.399
C -1.796 0.667 -0.060
C 2.619 -1.223 0.835
H -0.468 1.022 1.604
C 2.500 -1.632 -0.451
C 1.408 0.302 -0.177
H 2.922 -2.524 -0.878
H 1.390 -0.626 -2.138
O 1.960 -0.047 1.025
H 0.364 1.810 -1.219
H -1.558 3.083 0.067

Bonds of each atom but hydrogen, with their lengths:
O2: H12 0.968, C16 1.406
C3: C19 1.433, C20 1.357, H22 1.076
C5: O10 1.413, C11 1.532, C16 1.533, H18 1.091
C6: H4 1.086, H8 1.090, H13 1.091, C15 1.499
O7: C15 1.215
O10: C5 1.413, H25 0.963
C11: C5 1.532, H14 1.089, C20 1.484, H24 1.090
C15: C6 1.499, O7 1.215, C16 1.520
C16: H1 1.097, O2 1.406, C5 1.533, C15 1.520
C17: H9 1.074, C19 1.355, O23 1.361
C19: C3 1.433, C17 1.355, H21 1.075
C20: C3 1.357, C11 1.484, O23 1.368
O23: C17 1.361, C20 1.368

Double bond: O7=C15
Aromatic bonds: C3:C19, C3:C20, C17:C19, C17:O23, C20:O23

C16 [C@H]: H1, O2, C5 anticlockwise seen from C15
C5 [C@H]: H18, O10, C11 anticlockwise seen from C16

SMILES: CC(=O)[C@H](O)[C@H](O)Cc1ccco1

Atoms in the order of the SMILES: C6, C15, O7, C16, O2, C5, O10, C11, C20, C3, C19, C17, O23